Geometry and vibrations, calculated (gas phase, Å, at the energy minimum)

COC(=O)[C@H]1CC[C@H](Br)[C@H](SC)C1, C9H15BrO2S

Vibrational wavenumbers, cm⁻¹: 29, 59, 68, 77, 100, 126, 151, 154, 169, 203, 236, 265, 306, 321, 360, 363, 444, 498, 510, 569, 624, 679, 737, 766, 797, 851, 867, 911, 925, 944, 976, 994, 1018, 1027, 1063, 1071, 1085, 1159, 1172, 1185, 1196, 1216, 1227, 1236, 1257, 1279, 1319, 1332, 1351, 1362, 1371, 1383, 1390, 1410, 1474, 1478, 1480, 1483, 1488, 1497, 1500, 1508, 1781, 3010, 3043, 3046, 3048, 3062, 3066, 3067, 3098, 3114, 3118, 3121, 3134, 3147, 3148, 3180
Zero-point energy: 6.340 eV
Entropy at 298.15 K (vibrations below 60 cm^-1 counted as 60): 515.5 J/(mol K)
Rotational constants (GHz): 0.757, 0.350, 0.259

28
COC(=O)[C@H]1CC[C@H](Br)[C@H](SC)C1
C -1.029 1.567 -3.352
O -0.842 0.330 -2.656
C -0.893 0.428 -1.318
O -1.074 1.474 -0.745
C -0.718 -0.924 -0.659
C 0.579 -1.610 -1.107
C 1.804 -0.909 -0.533
C 1.751 -0.790 0.983
Br 1.950 -2.572 1.792
C 0.463 -0.122 1.434
S 0.403 0.028 3.239
C -0.646 1.491 3.343
C -0.775 -0.809 0.864
H -0.250 2.275 -3.080
H -1.997 1.995 -3.109
H -0.971 1.319 -4.406
H -1.560 -1.528 -1.007
H 0.558 -2.641 -0.753
H 0.634 -1.634 -2.193
H 2.715 -1.424 -0.832
H 1.864 0.112 -0.929
H 2.608 -0.247 1.370
H 0.511 0.898 1.044
H -1.599 1.329 2.845
H -0.149 2.357 2.911
H -0.828 1.672 4.399
H -1.663 -0.256 1.164
H -0.845 -1.810 1.292

COC(=O)[C@H]1CC[C@@H](Br)[C@H](SC)C1, C9H15BrO2S

Vibrational wavenumbers, cm⁻¹: 24, 46, 54, 84, 110, 145, 153, 158, 175, 186, 218, 261, 281, 317, 340, 361, 379, 483, 499, 603, 669, 714, 729, 748, 784, 826, 872, 908, 923, 948, 976, 986, 1010, 1044, 1060, 1084, 1106, 1153, 1162, 1186, 1210, 1211, 1220, 1228, 1261, 1304, 1312, 1332, 1356, 1360, 1372, 1384, 1393, 1421, 1477, 1479, 1480, 1486, 1490, 1496, 1504, 1509, 1792, 3036, 3040, 3044, 3048, 3063, 3066, 3071, 3102, 3105, 3114, 3120, 3130, 3148, 3148, 3180
Zero-point energy: 6.339 eV
Entropy at 298.15 K (vibrations below 60 cm^-1 counted as 60): 517.6 J/(mol K)
Rotational constants (GHz): 0.646, 0.330, 0.249

28
COC(=O)[C@H]1CC[C@@H](Br)[C@H](SC)C1
C 0.966 -4.344 -0.865
O 0.688 -3.120 -0.175
C 0.354 -2.094 -0.977
O 0.278 -2.189 -2.175
C 0.124 -0.836 -0.178
C 1.467 -0.289 0.325
C 1.253 0.985 1.132
C 0.473 2.041 0.368
Br 1.592 2.790 -1.072
C -0.818 1.508 -0.245
S -2.055 1.227 1.065
C -2.603 2.923 1.325
C -0.594 0.212 -1.020
H 1.801 -4.211 -1.548
H 0.095 -4.666 -1.428
H 1.212 -5.064 -0.093
H -0.482 -1.110 0.691
H 2.108 -0.079 -0.535
H 1.967 -1.036 0.939
H 2.206 1.400 1.457
H 0.672 0.751 2.028
H 0.274 2.905 0.995
H -1.242 2.258 -0.913
H -2.986 3.345 0.398
H -3.407 2.882 2.056
H -1.806 3.550 1.718
H 0.012 0.429 -1.900
H -1.551 -0.169 -1.373